Computed geometry (isolated molecules, Å, at the energy minimum):

CO[C@@]1(NCN)CSC[C@@H](N)C[C@@H]2COC[C@H]21, C11H23N3O2S

40
CO[C@@]1(NCN)CSC[C@@H](N)C[C@@H]2COC[C@H]21 C11H23N3O2S
H 1.94 -0.66 -0.44
C 0.43 -0.15 1.02
C 1.26 0.96 3.08
N 0.35 0.77 -4.23
C 0.27 0.71 -2.77
H -0.14 1.65 1.76
H -2.72 0.81 0.37
H -0.49 -1.23 -3.20
H -2.46 -2.23 -1.77
C -0.40 -2.06 2.27
H 2.06 1.59 2.67
C -0.74 -0.02 0.04
H -0.49 0.38 -4.64
H 0.03 -2.95 2.71
H 0.42 1.73 -4.54
C -2.17 -0.11 0.61
H -1.24 -2.33 1.64
H -0.33 -1.99 -0.67
H 0.04 1.06 4.69
C 1.75 0.12 0.29
C -2.22 -1.26 -1.32
H 1.79 2.23 -2.79
N 0.17 0.76 2.13
C 0.05 -0.76 -2.38
H 2.40 0.60 -2.57
H -0.74 -1.39 3.07
N 0.84 1.57 4.32
H 1.02 -1.25 -2.37
H 0.53 2.52 4.17
H 1.69 -0.02 3.29
S 1.82 1.73 -0.54
H -2.61 -0.46 -1.96
O 0.65 -1.46 1.52
H -0.55 1.33 -2.37
C -0.72 -1.06 -1.09
H 2.56 0.09 1.01
H -0.62 0.98 -0.39
H -2.21 -0.27 1.68
C 1.60 1.28 -2.27
O -2.80 -1.21 -0.04

Rotational constants (GHz): 0.560, 0.358, 0.255

CO[C@@]1(NCc2ccccc2Cl)NCC[C@@H]1CCO, C14H21ClN2O2

40
CO[C@@]1(NCc2ccccc2Cl)NCC[C@@H]1CCO C14H21ClN2O2
C -0.59 -1.48 1.08
C -0.27 -0.74 2.35
N 0.30 -1.10 -0.03
H 1.90 2.19 0.04
C 1.38 1.49 0.69
H -2.20 1.03 -2.95
H -1.64 -1.37 0.83
H -0.41 -2.54 1.25
H -1.44 -1.51 -2.03
C -0.06 0.13 -0.70
H 1.64 -1.66 2.51
H -1.86 2.21 -1.68
C 0.76 0.38 -1.98
O 0.07 1.22 0.20
Cl -2.69 0.52 2.26
H 1.96 0.57 0.78
H -2.05 0.36 -0.39
H 2.27 -0.51 4.61
H -0.79 -0.80 -4.06
H 1.60 -1.59 -2.32
H 1.65 -0.51 -3.69
H -0.01 1.40 -3.75
C -1.51 1.29 -2.15
C 0.96 -0.97 2.98
H -1.50 1.53 4.57
H 1.27 1.93 1.68
H 1.74 0.76 -1.68
C -1.14 0.16 2.96
H 0.69 1.10 5.64
H 0.27 -1.84 -0.71
H 0.15 -2.28 -4.20
C 1.01 -0.84 -2.87
C 1.31 -0.32 4.15
C -0.80 0.83 4.13
C 0.43 0.59 4.73
O -1.01 -2.21 -2.55
H 0.31 2.46 -2.38
C -0.07 1.48 -2.66
N -1.43 0.19 -1.18
C -0.20 -1.53 -3.49

Rotational constants (GHz): 0.654, 0.231, 0.219

CO[C@@]1(NCc2ccccc2Cl)NCC[C@H]1CCO, C14H21ClN2O2

40
CO[C@@]1(NCc2ccccc2Cl)NCC[C@H]1CCO C14H21ClN2O2
C 2.58 -3.53 1.05
H -3.74 2.77 0.64
H -1.97 -1.73 -0.19
N 1.04 0.17 -1.03
C -1.01 -1.62 0.31
H -3.08 2.84 -0.98
C -0.45 1.97 -0.30
H -1.64 1.77 1.49
H 1.57 -2.23 4.00
H 1.47 -0.19 2.61
H -1.50 3.41 0.86
H 1.95 0.96 0.66
C 1.80 -1.13 2.18
O -0.72 -0.26 0.54
H -1.06 -2.10 1.29
C 1.84 -2.27 2.96
H -1.07 -0.58 -2.21
C 2.13 -1.15 0.83
C -3.05 2.28 -0.04
O -3.54 0.97 -0.22
Cl 2.96 -2.47 -1.40
H 0.52 2.78 -2.06
H -1.07 3.48 -1.75
H -0.23 -2.12 -0.27
H -0.46 1.25 -3.46
H 2.27 -4.38 2.99
C 2.53 -2.37 0.29
H 2.89 -4.46 0.58
C 2.23 -3.48 2.39
C -0.32 0.47 -0.60
N -1.24 0.29 -1.71
H -2.09 1.73 -2.98
C 2.08 0.11 -0.01
H -2.89 0.51 -0.78
H 0.45 2.30 0.22
C -1.11 1.46 -2.60
H 3.04 0.24 -0.52
H 1.06 -0.65 -1.62
C -1.65 2.36 0.57
C -0.49 2.56 -1.72

Rotational constants (GHz): 0.657, 0.221, 0.195

CO[C@@]1(NCc2cncn2/C=N/O)CCCN1, C10H17N5O2

34
CO[C@@]1(NCc2cncn2/C=N/O)CCCN1 C10H17N5O2
C -3.44 -0.06 -0.17
H 3.71 1.39 -1.67
H 0.25 2.57 1.43
H -0.29 1.30 -0.80
C 2.41 0.37 0.69
N 0.76 -1.07 -0.31
H 1.20 -0.02 2.44
H 1.48 -1.78 -0.34
C -1.55 -0.72 -1.12
H -2.06 0.32 -2.98
H -4.19 0.05 0.60
H 2.18 2.29 -1.84
O 1.98 0.23 -1.76
H 0.09 -1.17 -2.34
C 1.53 0.83 1.85
C -1.93 -1.46 1.21
N -2.30 -0.78 0.05
O -2.19 -2.24 3.24
H 2.06 1.51 2.52
C 1.42 0.22 -0.46
H -0.92 -1.84 1.25
H 3.14 1.14 0.43
H -2.90 -2.26 3.88
C 2.71 1.39 -2.12
N 0.56 1.36 -0.26
H -0.39 -2.48 -1.28
N -3.48 0.45 -1.37
C -0.24 -1.40 -1.33
C 0.32 1.51 1.18
H 2.82 1.35 -3.20
H 2.95 -0.56 0.89
N -2.77 -1.56 2.16
H -0.61 1.03 1.50
C -2.30 0.05 -1.97

Rotational constants (GHz): 0.683, 0.362, 0.287